Calculated positions (Å), relaxed molecules. Atoms in the order of the SMILES, hydrogens last

COP(=O)(CCCS(C)(=O)=O)OC

Positions:
C1 3.374 -1.650 0.357
O2 2.460 -0.565 0.140
P3 1.393 -0.263 1.268
O4 1.893 -0.154 2.637
C5 0.616 1.226 0.642
C6 0.370 1.296 -0.867
C7 -0.538 0.218 -1.453
S8 -2.256 0.329 -1.020
C9 -2.821 1.795 -1.831
O10 -2.374 0.546 0.397
O11 -2.922 -0.788 -1.624
O12 0.374 -1.461 1.048
C13 -0.576 -1.769 2.086
H14 4.124 -1.583 -0.424
H15 3.839 -1.557 1.335
H16 2.845 -2.598 0.284
H17 -0.314 1.340 1.199
H18 1.274 2.044 0.939
H19 1.327 1.217 -1.382
H20 -0.029 2.283 -1.109
H21 -0.257 -0.781 -1.119
H22 -0.515 0.228 -2.543
H23 -3.878 1.867 -1.587
H24 -2.688 1.685 -2.904
H25 -2.290 2.660 -1.445
H26 -0.949 -2.764 1.870
H27 -0.083 -1.748 3.054
H28 -1.397 -1.056 2.053

Bonds of each atom but hydrogen, with their lengths:
C1: O2 1.435, H14 1.085, H15 1.087, H16 1.088
O2: C1 1.435, P3 1.582
P3: O2 1.582, O4 1.462, C5 1.792, O12 1.588
O4: P3 1.462
C5: P3 1.792, C6 1.531, H17 1.090, H18 1.091
C6: C5 1.531, C7 1.526, H19 1.090, H20 1.092
C7: C6 1.526, S8 1.775, H21 1.090, H22 1.090
S8: C7 1.775, C9 1.768, O10 1.438, O11 1.434
C9: S8 1.768, H23 1.087, H24 1.087, H25 1.086
O10: S8 1.438
O11: S8 1.434
O12: P3 1.588, C13 1.440
C13: O12 1.440, H26 1.084, H27 1.087, H28 1.088

C/C=C\C=N\C(F)(F)F

Positions:
C1 -0.660 1.007 -2.126
C2 0.624 1.238 -1.400
C3 1.018 0.703 -0.234
C4 0.236 -0.229 0.552
N5 0.703 -0.684 1.655
C6 -0.154 -1.584 2.337
F7 0.431 -2.018 3.443
F8 -1.313 -1.011 2.691
F9 -0.462 -2.659 1.596
H10 -1.188 1.951 -2.257
H11 -0.458 0.617 -3.123
H12 -1.325 0.314 -1.620
H13 1.312 1.924 -1.882
H14 1.983 0.960 0.182
H15 -0.745 -0.529 0.185

Bonds of each atom but hydrogen, with their lengths:
C1: C2 1.493, H10 1.090, H11 1.089, H12 1.086
C2: C1 1.493, C3 1.342, H13 1.085
C3: C2 1.342, C4 1.448, H14 1.082
C4: C3 1.448, N5 1.281, H15 1.090
N5: C4 1.281, C6 1.418
C6: N5 1.418, F7 1.324, F8 1.340, F9 1.341
F7: C6 1.324
F8: C6 1.340
F9: C6 1.341

C=C[C@H](OC(=O)CS(C)(=O)=O)C(N)=O

Positions:
C1 -0.573 1.385 3.456
C2 0.502 1.135 2.715
C3 0.466 1.190 1.224
O4 0.514 -0.157 0.687
C5 -0.635 -0.672 0.244
O6 -1.714 -0.142 0.295
C7 -0.386 -2.004 -0.414
S8 -0.108 -1.764 -2.165
C9 -1.692 -1.313 -2.786
O10 0.767 -0.631 -2.303
O11 0.267 -3.029 -2.716
C12 1.642 1.971 0.641
N13 2.072 1.569 -0.571
O14 2.091 2.920 1.253
H15 -1.515 1.659 3.000
H16 -0.536 1.327 4.534
H17 1.449 0.869 3.168
H18 -0.458 1.657 0.886
H19 0.529 -2.473 -0.057
H20 -1.237 -2.668 -0.294
H21 -1.539 -1.079 -3.837
H22 -2.056 -0.446 -2.241
H23 -2.363 -2.161 -2.678
H24 1.696 0.766 -1.048
H25 2.817 2.093 -0.992

Bonds of each atom but hydrogen, with their lengths:
C1: C2 1.329, H15 1.082, H16 1.080
C2: C1 1.329, C3 1.492, H17 1.083
C3: C2 1.492, O4 1.451, C12 1.527, H18 1.089
O4: C3 1.451, C5 1.335
C5: O4 1.335, O6 1.203, C7 1.506
O6: C5 1.203
C7: C5 1.506, S8 1.789, H19 1.088, H20 1.086
S8: C7 1.789, C9 1.760, O10 1.438, O11 1.430
C9: S8 1.760, H21 1.088, H22 1.087, H23 1.087
O10: S8 1.438
O11: S8 1.430
C12: C3 1.527, N13 1.347, O14 1.215
N13: C12 1.347, H24 1.007, H25 1.003
O14: C12 1.215